**Electron affinities of radicals (calculated, gas phase, 298.15 K, from a machine-learned potential, ±2 kJ/mol)**

{"radical": "CS(=O)(=O)[C]1CC(C=O)C(=O)O1", "anion": "CS(=O)(=O)[C-]1CC(C=O)C(=O)O1", "electron_affinity_kj_per_mol": 241}
{"radical": "[CH2]S(=O)(=O)C1CC(C=O)C(=O)O1", "anion": "[CH2-]S(=O)(=O)C1CC(C=O)C(=O)O1", "electron_affinity_kj_per_mol": 281}
{"radical": "CS(=O)(=O)C1C[C](C=O)C(=O)O1", "anion": "CS(=O)(=O)C1C[C-](C=O)C(=O)O1", "electron_affinity_kj_per_mol": 332}